## Effects of one substituent, calculated (gas phase, 298.15 K, ±3 kJ/mol)

### Bond dissociation enthalpy

substituent	molecule	product	bond dissociation enthalpy (kJ/mol)
cyclopropyl	CS(=O)(=O)c1ccc2cc(C3CC3)oc2c1	CS(=O)(=O)c1[c]cc2cc(C3CC3)oc2c1 + [H]	480
hydroxymethyl	CS(=O)(=O)c1ccc2cc(CO)oc2c1	CS(=O)(=O)c1[c]cc2cc(CO)oc2c1 + [H]	481
methylthio	CSc1cc2ccc(S(C)(=O)=O)cc2o1	CSc1cc2c[c]c(S(C)(=O)=O)cc2o1 + [H]	481
chloro	CS(=O)(=O)c1ccc2cc(Cl)oc2c1	CS(=O)(=O)c1[c]cc2cc(Cl)oc2c1 + [H]	481
trifluoromethyl	CS(=O)(=O)c1ccc2cc(C(F)(F)F)oc2c1	CS(=O)(=O)c1[c]cc2cc(C(F)(F)F)oc2c1 + [H]	482

### Deprotonation enthalpy

substituent	molecule	product	deprotonation enthalpy (kJ/mol)
nitro	CC(C)CC#CC[N+](=O)[O-]	CC(C)CC#C[CH-][N+](=O)[O-]	1427
acetyl	CC(=O)CC#CCC(C)C	CC(=O)[CH-]C#CCC(C)C	1471
methylsulfonyl	CC(C)CC#CCS(C)(=O)=O	CC(C)CC#C[CH-]S(C)(=O)=O	1473
methoxycarbonyl	COC(=O)CC#CCC(C)C	COC(=O)[CH-]C#CCC(C)C	1486
carbamoyl	CC(C)CC#CCC(N)=O	CC(C)CC#C[CH-]C(N)=O	1497

### Proton affinity

substituent	molecule	product	proton affinity (kJ/mol)
bromo	O=C(OCc1ccccc1)c1cccc(Br)c1	O=C([OH+]Cc1ccccc1)c1cccc(Br)c1	772
formyl	O=Cc1cccc(C(=O)OCc2ccccc2)c1	O=Cc1cccc(C(=O)[OH+]Cc2ccccc2)c1	773
ethynyl	C#Cc1cccc(C(=O)OCc2ccccc2)c1	C#Cc1cccc(C(=O)[OH+]Cc2ccccc2)c1	780
H	O=C(OCc1ccccc1)c1ccccc1	O=C([OH+]Cc1ccccc1)c1ccccc1	785
hydroxy	O=C(OCc1ccccc1)c1cccc(O)c1	O=C([OH+]Cc1ccccc1)c1cccc(O)c1	786